Computed electron affinities of radicals (isolated molecules, 298.15 K, machine-learned potential, ±0.5 kcal/mol)

radical                        anion                           electron affinity (kcal/mol)
N#C[CH]OC(=O)C(N)[N+](=O)[O-]  N#C[CH-]OC(=O)C(N)[N+](=O)[O-]  51.4